# Vibrations, calculated (isolated molecules, harmonic)

## C#Cc1nc(/C=N/O)no1, C5H3N3O2

Vibrational wavenumbers, cm⁻¹: 92, 97, 124, 183, 193, 360, 391, 435, 449, 456, 544, 613, 673, 690, 712, 765, 860, 947, 958, 997, 1025, 1059, 1270, 1274, 1393, 1437, 1546, 1590, 1690, 2198, 3163, 3460, 3833
Zero-point energy: 212 kJ/mol
Entropy at 298.15 K (vibrations below 60 cm^-1 counted as 60): 386.9 J/(mol K)
Rotational constants (GHz): 4.398, 0.660, 0.574

## C#Cc1nc(C[C@@](S)(C#N)Cc2ccnnc2O)ns1, C12H9N5OS2

Vibrational wavenumbers, cm⁻¹: 20, 25, 45, 57, 68, 90, 120, 129, 147, 168, 177, 199, 244, 273, 295, 332, 350, 355, 389, 393, 423, 464, 479, 497, 513, 537, 569, 588, 600, 609, 632, 641, 660, 666, 679, 729, 773, 794, 806, 840, 852, 874, 903, 910, 947, 984, 1005, 1030, 1072, 1100, 1114, 1140, 1165, 1188, 1229, 1247, 1269, 1284, 1340, 1346, 1356, 1373, 1428, 1449, 1473, 1487, 1496, 1520, 1620, 1646, 2176, 2280, 2656, 3060, 3065, 3117, 3133, 3197, 3212, 3458, 3759
Zero-point energy: 516 kJ/mol
Entropy at 298.15 K (vibrations below 60 cm^-1 counted as 60): 585.2 J/(mol K)
Rotational constants (GHz): 0.562, 0.159, 0.152

## C#Cc1nc(CN)ncc1C(=O)c1nc[nH]n1, C10H8N6O

Vibrational wavenumbers, cm⁻¹: 20, 31, 50, 69, 99, 114, 128, 160, 194, 221, 250, 271, 294, 336, 387, 450, 472, 499, 528, 578, 581, 628, 661, 666, 681, 698, 713, 736, 788, 815, 876, 902, 912, 928, 971, 989, 994, 1015, 1115, 1143, 1171, 1173, 1180, 1204, 1276, 1286, 1309, 1375, 1378, 1396, 1406, 1454, 1472, 1480, 1492, 1535, 1575, 1613, 1681, 1745, 2173, 3043, 3109, 3183, 3272, 3459, 3508, 3585, 3666
Zero-point energy: 473 kJ/mol
Entropy at 298.15 K (vibrations below 60 cm^-1 counted as 60): 517.7 J/(mol K)
Rotational constants (GHz): 1.037, 0.290, 0.256

## C#Cc1nc(CSc2ccccc2)cc(Cl)c1Oc1ccon1, C17H11ClN2O2S

Vibrational wavenumbers, cm⁻¹: 22, 24, 30, 33, 56, 61, 71, 85, 102, 126, 177, 208, 217, 256, 276, 293, 311, 350, 361, 386, 413, 414, 421, 449, 503, 516, 546, 589, 594, 622, 625, 650, 663, 667, 696, 703, 708, 714, 748, 763, 776, 806, 833, 863, 868, 885, 887, 912, 922, 944, 948, 982, 994, 1011, 1017, 1032, 1043, 1069, 1091, 1118, 1145, 1154, 1164, 1173, 1194, 1236, 1257, 1265, 1305, 1316, 1334, 1340, 1414, 1465, 1468, 1472, 1481, 1509, 1510, 1604, 1609, 1619, 1627, 1630, 2175, 3071, 3140, 3180, 3187, 3192, 3201, 3209, 3210, 3273, 3301, 3462
Zero-point energy: 630 kJ/mol
Entropy at 298.15 K (vibrations below 60 cm^-1 counted as 60): 618.3 J/(mol K)
Rotational constants (GHz): 0.337, 0.191, 0.160